Conformers of O=C(CC(F)(F)F)[C@@H](O)c1ccccc1 (calculated, gas phase, atoms numbered as in the SMILES, hydrogens last, machine-learned potential, ±0.1 kcal/mol):

conformer: shape | energy above the lowest (kcal/mol)
- 1: O1-C2-C3-C4 105°; C2-C3-C4-F5 -52°; O1-C2-C8-O9 -3°; C2-C8-O9-H19 -2°; C2-C8-C10-C11 102°; hydrogen bond O9-H···O1 1.98 Å | 0.00
- 2: O1-C2-C3-C4 17°; C2-C3-C4-F5 175°; O1-C2-C8-O9 4°; C2-C8-O9-H19 -8°; C2-C8-C10-C11 -78°; hydrogen bond O9-H···O1 1.99 Å | 0.41
- 3: O1-C2-C3-C4 5°; C2-C3-C4-F5 178°; O1-C2-C8-O9 149°; C2-C8-O9-H19 176°; C2-C8-C10-C11 -97° | 2.45